## Acidities of C=C(C)C(=O)CC(=O)SC (calculated, gas phase, 298.15 K, from a machine-learned potential, ±2 kJ/mol)

ion formed: atom | deprotonation enthalpy (kJ/mol)
- C=C(C)C(=O)[CH-]C(=O)SC: C | 1417